## Proton affinities (calculated, isolated molecules, 298.15 K, machine-learned potential, ±0.5 kcal/mol)

### NCN1CCCO1

{"ion_formed": "NC[NH+]1CCCO1", "atom": "N", "proton_affinity_kcal_per_mol": 225.2}
{"ion_formed": "[NH3+]CN1CCCO1", "atom": "N", "proton_affinity_kcal_per_mol": 220.9}

### C=CN1CC(N)CC1=O

{"ion_formed": "C=CN1CC(N)CC1=[OH+]", "atom": "O", "proton_affinity_kcal_per_mol": 215.2}
{"ion_formed": "C=CN1CC([NH3+])CC1=O", "atom": "N", "proton_affinity_kcal_per_mol": 211.4}